Calculated bonds broken and formed (gas phase, 298.15 K, bond dissociation enthalpies in kcal/mol, machine-learned potential, ±0.5 kcal/mol):

C#CCC=CC(=C)c1ccc(Cl)cc1 + [H][H] → C=C(C=CC)c1ccc(Cl)cc1 + C#C; broken C-C in C#CCC=CC(=C)c1ccc(Cl)cc1 104.8, H-H in [H][H] 104.1; formed C-H in C=C(C=CC)c1ccc(Cl)cc1 82.0, C-H in C#C 133.2; ΔH 208.9 - 215.2 = -6.3 kcal/mol

C=C(C#CC)C=CF + CCl → CF + C=C(C#CC)C=CCl; broken F-C in C=C(C#CC)C=CF 124.8, C-Cl in CCl 83.6; formed F-C in CF 110.3, C-Cl in C=C(C#CC)C=CCl 96.4; ΔH 208.4 - 206.7 = 1.7 kcal/mol

C=C(C#CC)C=CN + O → CO + C#CC(=C)C=CN; broken C-C in C=C(C#CC)C=CN 114.3, O-H in O 118.6; formed C-O in CO 91.8, C-H in C#CC(=C)C=CN 121.9; ΔH 232.9 - 213.7 = 19.2 kcal/mol

C=C(C)C(=C)C=CC(N)=O + CCl → C=C(C)C=CC(N)=O + C=C(C)Cl; broken C-C in C=C(C)C(=C)C=CC(N)=O 97.6, C-Cl in CCl 83.6; formed C-C in C=C(C)C=CC(N)=O 90.1, C-Cl in C=C(C)Cl 94.0; ΔH 181.2 - 184.1 = -2.9 kcal/mol

C=C(C)C(=C)C=CF + O → C=C(C)O + C=CC=CF; broken C-C in C=C(C)C(=C)C=CF 101.0, O-H in O 118.6; formed C-O in C=C(C)O 109.7, C-H in C=CC=CF 102.9; ΔH 219.6 - 212.6 = 7.0 kcal/mol

C=C(C)C=CC(=C)N + [H][H] → C=CN + C=CC(=C)C; broken C-C in C=C(C)C=CC(=C)N 113.7, H-H in [H][H] 104.1; formed C-H in C=CN 107.1, C-H in C=CC(=C)C 111.2; ΔH 217.8 - 218.3 = -0.5 kcal/mol